**Effects of one substituent, calculated (isolated molecules, 298.15 K, from a machine-learned potential, ±0.5 kcal/mol)**

Bond dissociation enthalpy

substituent: molecule, product, bond dissociation enthalpy (kcal/mol)
amino: NC(Cl)NC(=O)c1ccccc1, N[C](Cl)NC(=O)c1ccccc1 + [H], 92.2
acetamido: CC(=O)NC(Cl)NC(=O)c1ccccc1, CC(=O)N[C](Cl)NC(=O)c1ccccc1 + [H], 94.7
chloro: O=C(NC(Cl)Cl)c1ccccc1, O=C(N[C](Cl)Cl)c1ccccc1 + [H], 97.1
aminomethyl: NCC(Cl)NC(=O)c1ccccc1, NC[C](Cl)NC(=O)c1ccccc1 + [H], 97.3
acetoxy: CC(=O)OC(Cl)NC(=O)c1ccccc1, CC(=O)O[C](Cl)NC(=O)c1ccccc1 + [H], 100.0

bromo: COC(=O)CC(O)CBr, [CH2]C(=O)OC + O[CH]CBr, 81.1
methoxycarbonyl: COC(=O)CC(O)CC(=O)OC, [CH2]C(=O)OC + COC(=O)C[CH]O, 83.4
hydroperoxy: COC(=O)CC(O)COO, [CH2]C(=O)OC + O[CH]COO, 84.1
trifluoromethyl: COC(=O)CC(O)CC(F)(F)F, [CH2]C(=O)OC + O[CH]CC(F)(F)F, 84.8
cyano: COC(=O)CC(O)CC#N, [CH2]C(=O)OC + N#CC[CH]O, 86.3

Proton affinity

substituent: molecule, product, proton affinity (kcal/mol)
nitro: NCc1ccc([N+](=O)[O-])nn1, NCc1ccc([N+](=O)[O-])[nH+]n1, 211.1
methylsulfonyl: CS(=O)(=O)c1ccc(CN)nn1, CS(=O)(=O)c1ccc(CN)n[nH+]1, 217.1
hydroxymethyl: NCc1ccc(CO)nn1, NCc1ccc(CO)[nH+]n1, 229.9
isopropyl: CC(C)c1ccc(CN)nn1, CC(C)c1ccc(CN)n[nH+]1, 231.8
phenyl: NCc1ccc(-c2ccccc2)nn1, NCc1ccc(-c2ccccc2)[nH+]n1, 231.9